Calculated conformers of C/C(S)=C\c1cccs1 (isolated molecules, atoms numbered as in the SMILES, hydrogens last, from a machine-learned potential, ±0.4 kJ/mol)

| conformer | shape | energy above the lowest (kJ/mol) |
| --- | --- | --- |
| 1 | C1-C2-S3-H13 -35°; C2-C4-C5-C6 -33° | 0.00 |
| 2 | C1-C2-S3-H13 176°; C2-C4-C5-C6 -33° | 0.59 |